Reaction enthalpies from bond strengths (calculated, isolated molecules, 298.15 K, bond dissociation enthalpies in kJ/mol, from a machine-learned potential, ±2 kJ/mol):

CC(=O)NCSCS(C)(=O)=O + chlorine (ClCl) -> hydrogen chloride (Cl) + CS(=O)(=O)CSCNC(=O)CCl
Broken: H-C in CC(=O)NCSCS(C)(=O)=O 411, Cl-Cl in chlorine (ClCl) 242
Formed: H-Cl in hydrogen chloride (Cl) 431, C-Cl in CS(=O)(=O)CSCNC(=O)CCl 332
ΔH = 653 - 763 = -110 kJ/mol